Calculated tautomers (gas phase, 298.15 K, ±0.016 eV)

tautomer A	tautomer B	ΔH (A to B) (eV)	ΔG (A to B) (eV)
CC(N)CC[N+](=O)[O-]	CC(N)CC=[N+]([O-])O	0.544	0.516
CC(S)CCC(=O)O	CC(S)CC=C(O)O	1.006	1.036